Computed reaction enthalpies from bond strengths (gas phase, 298.15 K, bond dissociation enthalpies in kJ/mol, machine-learned potential, ±2 kJ/mol):

COC(=O)c1nc(C(C)=O)c[nH]1 + methane, C -> ethane, CC + CC(=O)c1c[nH]c(C(=O)O)n1: ΔH -35 kJ/mol
  broken: C-O in COC(=O)c1nc(C(C)=O)c[nH]1 379, C-H in methane, C 438
  formed: C-C in ethane, CC 377, O-H in CC(=O)c1c[nH]c(C(=O)O)n1 475

COC(=O)c1nc(N)c[nH]1 + hydrogen fluoride, F -> NF + COC(=O)c1ncc[nH]1: ΔH 242 kJ/mol
  broken: N-C in COC(=O)c1nc(N)c[nH]1 456, F-H in hydrogen fluoride, F 570
  formed: N-F in NF 292, C-H in COC(=O)c1ncc[nH]1 492

COc1c[nH]c(-c2ccccc2)n1 + chlorine, ClCl -> COc1c[nH]c(-c2ccccc2Cl)n1 + hydrogen chloride, Cl: ΔH -122 kJ/mol
  broken: C-H in COc1c[nH]c(-c2ccccc2)n1 466, Cl-Cl in chlorine, ClCl 242
  formed: C-Cl in COc1c[nH]c(-c2ccccc2Cl)n1 399, H-Cl in hydrogen chloride, Cl 431

COc1c[nH]c(Br)n1 + hydrogen fluoride, F -> fluoromethane, CF + Oc1c[nH]c(Br)n1: ΔH 12 kJ/mol
  broken: C-O in COc1c[nH]c(Br)n1 247, F-H in hydrogen fluoride, F 570
  formed: C-F in fluoromethane, CF 461, O-H in Oc1c[nH]c(Br)n1 344